## Computed reaction enthalpies from bond strengths (isolated molecules, 298.15 K, bond dissociation enthalpies in kJ/mol, machine-learned potential, ±2 kJ/mol)

C=CC[SiH2]C(=O)OC + O -> COC(=O)[SiH2]CO + C=C
Broken: C-C in C=CC[SiH2]C(=O)OC 415, O-H in O 496
Formed: C-O in COC(=O)[SiH2]CO 371, C-H in C=C 462
ΔH = 911 - 833 = 78 kJ/mol